## Calculated conformers of C=CN[C@@]1(OC(F)(F)F)CCS[C@H](NC)C[C@@H]1OC (isolated molecules, atoms numbered as in the SMILES, hydrogens last, machine-learned potential, ±0.004 eV)

conformer: shape, ΔE (eV)
1: C1-C2-N3-C4 151°; C2-N3-C4-O5 -56°; N3-C4-O5-C6 -60°; C4-O5-C6-F7 -79°; S12-C13-N14-C15 -60°, 0.000
2: C1-C2-N3-C4 155°; C2-N3-C4-O5 -50°; N3-C4-O5-C6 -63°; C4-O5-C6-F7 -82°; S12-C13-N14-C15 63°, 0.112
3: C1-C2-N3-C4 152°; C2-N3-C4-O5 -56°; N3-C4-O5-C6 -59°; C4-O5-C6-F7 45°; S12-C13-N14-C15 175°, 0.124
4: C1-C2-N3-C4 -155°; C2-N3-C4-O5 52°; N3-C4-O5-C6 74°; C4-O5-C6-F7 81°; S12-C13-N14-C15 171°, 0.168
5: C1-C2-N3-C4 2°; C2-N3-C4-O5 -51°; N3-C4-O5-C6 -59°; C4-O5-C6-F7 43°; S12-C13-N14-C15 -69°; hydrogen bond N3-H···O18 2.05 Å, 0.199